## Isomers, calculated (gas phase, 298.15 K, from a machine-learned potential, ±0.011 eV)

### C16H25N5OS2

{"isomer": "O=C(Nc1csnn1)N[C@@]12CCNC[C@H]1C[C@@H]1CCCCS[C@@H]1C2", "relative_enthalpy_ev": 0.000}
{"isomer": "O=C(Nc1csnn1)N[C@@]12CCNC[C@@H]1C[C@H]1CCCCS[C@@H]1C2", "relative_enthalpy_ev": 0.057}
{"isomer": "O=C(Nc1csnn1)N[C@@]12CCNC[C@@H]1C[C@@H]1CCCCS[C@@H]1C2", "relative_enthalpy_ev": 0.216}
{"isomer": "O=C(Nc1csnn1)N[C@@]12CCNC[C@@H]1C[C@H]1CCCCS[C@H]1C2", "relative_enthalpy_ev": 0.112}

### C6H11F2N

{"isomer": "C/C(=C\\N(C)C)C(F)F", "relative_enthalpy_ev": 0.000}
{"isomer": "C/C(=C/N(C)C)C(F)F", "relative_enthalpy_ev": 0.054}